Reaction enthalpies from bond strengths (calculated, isolated molecules, 298.15 K, bond dissociation enthalpies in kJ/mol, ±3 kJ/mol)

O=[N+]([O-])C1CCC(S)CC1C(F)(F)F + chlorine, ClCl -> hydrogen chloride, Cl + O=[N+]([O-])C1C(Cl)CC(S)CC1C(F)(F)F; broken H-C in O=[N+]([O-])C1CCC(S)CC1C(F)(F)F 422.2, Cl-Cl in chlorine, ClCl 242.0; formed H-Cl in hydrogen chloride, Cl 431.1, C-Cl in O=[N+]([O-])C1C(Cl)CC(S)CC1C(F)(F)F 349.8; ΔH 664.2 - 780.9 = -116.7 kJ/mol